# Deprotonation enthalpies of Sc1cc(C2CC2)ccn1, calculated (gas phase, 298.15 K, ±2 kJ/mol)

ion formed,atom,deprotonation enthalpy (kJ/mol)
[S-]c1cc(C2CC2)ccn1,S,1425.6